Computed reaction enthalpies from bond strengths (gas phase, 298.15 K, bond dissociation enthalpies in kcal/mol, ±0.5 kcal/mol):

COCCC(N)O + O → NC(O)CO + COC
Broken: C-C in COCCC(N)O 89.5, O-H in O 118.6
Formed: C-O in NC(O)CO 96.5, C-H in COC 96.1
ΔH = 208.1 - 192.6 = 15.5 kcal/mol